Effects of one substituent, calculated (gas phase, 298.15 K, ±0.5 kcal/mol)

**Addition of methanol to the carbonyl group with CO**

{"substituent": "fluoromethyl", "molecule": "O=C(CO)CF", "product": "COC(O)(CO)CF", "reaction_enthalpy_kcal_per_mol": -11.6}
{"substituent": "hydroxymethyl", "molecule": "O=C(CO)CO", "product": "COC(O)(CO)CO", "reaction_enthalpy_kcal_per_mol": -10.3}
{"substituent": "methyl", "molecule": "CC(=O)CO", "product": "COC(C)(O)CO", "reaction_enthalpy_kcal_per_mol": -10.0}
{"substituent": "ethyl", "molecule": "CCC(=O)CO", "product": "CCC(O)(CO)OC", "reaction_enthalpy_kcal_per_mol": -9.4}
{"substituent": "vinyl", "molecule": "C=CC(=O)CO", "product": "C=CC(O)(CO)OC", "reaction_enthalpy_kcal_per_mol": -8.9}

**Bond dissociation enthalpy**

{"substituent": "H", "molecule": "C=C(C)C(C)=N", "product": "C=C(C)C(C)=[N] + [H]", "bond_dissociation_enthalpy_kcal_per_mol": 90.9}
{"substituent": "aminomethyl", "molecule": "C=C(C)C(=N)CCN", "product": "C=C(C)C(=[N])CCN + [H]", "bond_dissociation_enthalpy_kcal_per_mol": 91.4}
{"substituent": "acetoxy", "molecule": "C=C(C)C(=N)COC(C)=O", "product": "C=C(C)C(=[N])COC(C)=O + [H]", "bond_dissociation_enthalpy_kcal_per_mol": 93.1}
{"substituent": "propynyl", "molecule": "C=C(C)C(=N)CC#CC", "product": "C=C(C)C(=[N])CC#CC + [H]", "bond_dissociation_enthalpy_kcal_per_mol": 93.1}
{"substituent": "hydroxy", "molecule": "C=C(C)C(=N)CO", "product": "C=C(C)C(=[N])CO + [H]", "bond_dissociation_enthalpy_kcal_per_mol": 94.5}

{"substituent": "phenyl", "molecule": "CC(=O)OCC(N)Cc1ccccc1", "product": "CC(=O)OC[CH]N + [CH2]c1ccccc1", "bond_dissociation_enthalpy_kcal_per_mol": 68.9}
{"substituent": "methylthio", "molecule": "CSCC(N)COC(C)=O", "product": "[CH2]SC + CC(=O)OC[CH]N", "bond_dissociation_enthalpy_kcal_per_mol": 73.5}
{"substituent": "ethyl", "molecule": "CCCC(N)COC(C)=O", "product": "[CH2]CC + CC(=O)OC[CH]N", "bond_dissociation_enthalpy_kcal_per_mol": 79.7}
{"substituent": "chloro", "molecule": "CC(=O)OCC(N)CCl", "product": "CC(=O)OC[CH]N + [CH2]Cl", "bond_dissociation_enthalpy_kcal_per_mol": 79.7}
{"substituent": "benzyl", "molecule": "CC(=O)OCC(N)CCc1ccccc1", "product": "CC(=O)OC[CH]N + [CH2]Cc1ccccc1", "bond_dissociation_enthalpy_kcal_per_mol": 81.4}